A distorted molecule: computed forces (eV/Å, ±0.009) and positions (Å); atoms in the order of the SMILES, hydrogens last

## COc1ccc(/C=C/C[C@@H]2CO2)cc1

Energy above the relaxed shape: 0.545 eV

28
forces, positions
C 0.703 -0.698 -0.326 -1.749 2.647 -4.295
O -0.088 0.058 0.886 -2.058 2.563 -2.931
C 1.196 -1.087 -0.607 -1.244 1.827 -2.127
C -2.120 1.700 -0.648 -0.104 1.097 -2.590
C -0.319 -0.099 1.733 0.641 0.378 -1.702
C -1.370 0.825 -1.508 0.346 0.305 -0.324
C 0.219 0.086 -0.832 1.152 -0.513 0.551
C 0.477 -0.363 1.120 1.028 -0.620 1.861
C -2.452 1.360 2.738 1.967 -1.485 2.671
C 0.585 1.964 -1.532 1.194 -2.529 3.529
C -0.444 -0.741 0.903 -0.088 -3.020 3.103
O -0.127 -0.031 0.003 0.022 -2.056 4.172
C 2.418 -2.326 4.005 -0.836 1.013 0.063
C -1.426 1.933 -2.580 -1.576 1.724 -0.763
H -0.165 0.579 0.042 -1.765 1.636 -4.751
H -0.196 -0.043 -0.125 -2.482 3.305 -4.736
H -0.134 -0.009 0.071 -0.749 3.069 -4.457
H 0.112 -0.074 0.314 0.137 1.120 -3.650
H 1.255 -0.813 -0.358 1.458 -0.144 -2.090
H 0.033 -0.047 0.170 1.935 -1.059 0.030
H 0.195 -0.191 -0.028 0.261 -0.062 2.398
H 1.583 -0.902 -1.160 2.638 -1.973 2.057
H -0.081 -0.579 -0.906 2.473 -0.837 3.442
H 0.662 -1.014 0.738 1.823 -3.088 4.154
H -0.120 0.032 -0.057 -0.393 -4.006 3.433
H -0.119 0.181 -0.692 -0.568 -2.633 2.238
H 0.165 0.189 -1.617 -1.102 0.955 1.168
H -0.440 0.109 0.251 -2.420 2.292 -0.436